# Bond dissociation enthalpies, computed (isolated molecules, 298.15 K, ±0.5 kcal/mol)

## CCc1cscc1Cl

| bond | radicals formed | bond dissociation enthalpy (kcal/mol) |
| --- | --- | --- |
| C-H | CCc1cs[c]c1Cl + hydrogen atom ([H]) | 119.3 |
| C-H | CCc1[c]scc1Cl + hydrogen atom ([H]) | 117.6 |
| C-C | ethyl radical ([CH2]C) + Clc1[c]csc1 | 107.7 |
| C-H | [CH2]Cc1cscc1Cl + hydrogen atom ([H]) | 102.0 |
| C-Cl | CCc1[c]csc1 + chlorine atom ([Cl]) | 98.7 |
| C-H | C[CH]c1cscc1Cl + hydrogen atom ([H]) | 87.8 |
| C-C | methyl radical ([CH3]) + [CH2]c1cscc1Cl | 78.4 |

## CCc1cscc1N

| bond | radicals formed | bond dissociation enthalpy (kcal/mol) |
| --- | --- | --- |
| C-H | CCc1cs[c]c1N + hydrogen atom ([H]) | 117.9 |
| C-H | CCc1[c]scc1N + hydrogen atom ([H]) | 117.3 |
| C-C | ethyl radical ([CH2]C) + Nc1[c]csc1 | 105.2 |
| C-N | CCc1[c]csc1 + amino radical ([NH2]) | 104.1 |
| C-H | [CH2]Cc1cscc1N + hydrogen atom ([H]) | 100.5 |
| C-H | C[CH]c1cscc1N + hydrogen atom ([H]) | 86.8 |
| N-H | CCc1cscc1[NH] + hydrogen atom ([H]) | 86.6 |
| C-C | methyl radical ([CH3]) + [CH2]c1cscc1N | 77.1 |

## CCc1cscc1SC

| bond | radicals formed | bond dissociation enthalpy (kcal/mol) |
| --- | --- | --- |
| C-H | CCc1cs[c]c1SC + hydrogen atom ([H]) | 118.2 |
| C-H | CCc1[c]scc1SC + hydrogen atom ([H]) | 117.0 |
| C-C | ethyl radical ([CH2]C) + CSc1[c]csc1 | 106.1 |
| C-H | [CH2]Cc1cscc1SC + hydrogen atom ([H]) | 102.2 |
| C-H | [CH2]Sc1cscc1CC + hydrogen atom ([H]) | 94.2 |
| C-S | CCc1[c]csc1 + C[S] | 88.9 |
| C-H | C[CH]c1cscc1SC + hydrogen atom ([H]) | 87.2 |
| C-C | methyl radical ([CH3]) + [CH2]c1cscc1SC | 77.7 |
| C-S | CCc1cscc1[S] + methyl radical ([CH3]) | 64.3 |

## CN(C)c1cscc1F

| bond | radicals formed | bond dissociation enthalpy (kcal/mol) |
| --- | --- | --- |
| C-F | CN(C)c1[c]csc1 + fluorine atom ([F]) | 123.8 |
| C-H | CN(C)c1cs[c]c1F + hydrogen atom ([H]) | 119.6 |
| C-H | CN(C)c1[c]scc1F + hydrogen atom ([H]) | 117.9 |
| C-N | C[N]C + Fc1[c]csc1 | 97.9 |
| C-H | [CH2]N(C)c1cscc1F + hydrogen atom ([H]) | 92.5 |
| C-N | methyl radical ([CH3]) + C[N]c1cscc1F | 69.5 |